**Computed acidities of CCOc1nn[nH]n1 (gas phase, 298.15 K, machine-learned potential, ±0.02 eV)**

ion formed: atom | deprotonation enthalpy (eV)
- CCOc1nn[n-]n1: N | 14.400